# Conformers of O=C(CCO)/N=C\Br, computed (gas phase, atoms numbered as in the SMILES, hydrogens last, from a machine-learned potential, ±0.4 kJ/mol)

conformer: shape | energy above the lowest (kJ/mol)
1: O1-C2-C3-C4 6°; C2-C3-C4-O5 -64°; C3-C4-O5-H13 67°; O1-C2-N6-C7 -90°; hydrogen bond O5-H···O1 2.19 Å | 0.0
2: O1-C2-C3-C4 2°; C2-C3-C4-O5 -63°; C3-C4-O5-H13 67°; O1-C2-N6-C7 88°; hydrogen bond O5-H···O1 2.22 Å | 0.0
3: O1-C2-C3-C4 109°; C2-C3-C4-O5 71°; C3-C4-O5-H13 -59°; O1-C2-N6-C7 83°; hydrogen bond O5-H···N6 2.21 Å | 9.7
4: O1-C2-C3-C4 4°; C2-C3-C4-O5 180°; C3-C4-O5-H13 -179°; O1-C2-N6-C7 -90° | 10.0
5: O1-C2-C3-C4 -3°; C2-C3-C4-O5 177°; C3-C4-O5-H13 72°; O1-C2-N6-C7 90° | 12.7